Bond lengths and angles, computed (gas phase, atoms numbered as in the SMILES, hydrogens last):

**C=C[C@@H](C)N/C=C/C(=O)O**

bond	length (Å)
C1=C2	1.330
C2-C3	1.504
C3-C4	1.521
C3-N5	1.451
N5-C6	1.351
C6=C7	1.351
C7-C8	1.453
C8=O9	1.212
C8-O10	1.357

angle	value (degrees)
C1-C2-C3	124.0
C2-C3-C4	110.9
C2-C3-N5	111.5
C4-C3-N5	108.6
C3-N5-C6	124.1
N5-C6-C7	126.9
C6-C7-C8	117.8
C7-C8-O9	127.0
C7-C8-O10	111.7
O9-C8-O10	121.3

**O=[N+]([O-])c1ccc(/C=C/C(F)(F)F)cc1**

bond	length (Å)
O1=N2	1.222
N2-O3	1.222
N2-C4	1.468
C4:C5	1.388
C5:C6	1.384
C6:C7	1.400
C7-C8	1.466
C8=C9	1.334
C9-C10	1.490
C10-F11	1.340
C10-F12	1.340
C10-F13	1.334
C7:C14	1.397
C14:C15	1.388
C15:C4	1.384

angle	value (degrees)
O1-N2-O3	125.0
O1-N2-C4	117.5
O3-N2-C4	117.5
N2-C4-C5	118.8
N2-C4-C15	118.9
C5-C4-C15	122.3
C4-C5-C6	118.6
C5-C6-C7	120.8
C6-C7-C8	122.7
C6-C7-C14	118.9
C8-C7-C14	118.4
C7-C8-C9	125.6
C8-C9-C10	122.5
C9-C10-F11	111.0

**Cc1nccc(S(C)(=O)=O)c1[C@@H](C)C1(Br)CCC1**

bond	length (Å)
C1-C2	1.500
C2:N3	1.338
N3:C4	1.330
C4:C5	1.383
C5:C6	1.389
C6-S7	1.788
S7-C8	1.766
S7=O9	1.435
S7=O10	1.432
C6:C11	1.403
C11-C12	1.520
C12-C13	1.534
C12-C14	1.539
C14-Br15	1.971
C14-C16	1.546
C16-C17	1.541
C17-C18	1.542
C11:C2	1.411
C18-C14	1.550

angle	value (degrees)
C1-C2-N3	113.6
C1-C2-C11	123.1
N3-C2-C11	123.2
C2-N3-C4	119.2
N3-C4-C5	122.9
C4-C5-C6	117.9
C5-C6-S7	114.5
C5-C6-C11	121.1
S7-C6-C11	124.4
C6-S7-C8	103.9
C6-S7-O9	109.3
C6-S7-O10	107.2
C8-S7-O9	108.8
C8-S7-O10	107.1